# Computed conformers (gas phase, atoms numbered as in the SMILES, hydrogens last, ±0.004 eV)

## C=Cc1nccc(-c2ccccc2)n1

conformer  shape                               energy above the lowest (eV)
1          C1-C2-C3-N4 177°; C6-C7-C8-C9 -24°  0.000
2          C1-C2-C3-N4 0°; C6-C7-C8-C9 -23°    0.000

## C=Cc1nccc(C(=O)O)n1

conformer  shape                                                                                  energy above the lowest (eV)
1          C1-C2-C3-N4 0°; C6-C7-C8-O9 0°; C7-C8-O10-H17 0°; hydrogen bond O10-H···N11 1.99 Å     0.000
2          C1-C2-C3-N4 -180°; C6-C7-C8-O9 0°; C7-C8-O10-H17 0°; hydrogen bond O10-H···N11 2.00 Å  0.013
3          C1-C2-C3-N4 -179°; C6-C7-C8-O9 0°; C7-C8-O10-H17 -180°                                 0.137
4          C1-C2-C3-N4 0°; C6-C7-C8-O9 0°; C7-C8-O10-H17 180°                                     0.142
5          C1-C2-C3-N4 -179°; C6-C7-C8-O9 179°; C7-C8-O10-H17 -180°                               0.186

## C=Cc1nccc(C(C)C)n1

conformer  shape                                energy above the lowest (eV)
1          C1-C2-C3-N4 180°; C6-C7-C8-C9 -119°  0.000
2          C1-C2-C3-N4 0°; C6-C7-C8-C9 -119°    0.001
3          C1-C2-C3-N4 180°; C6-C7-C8-C9 -62°   0.034
4          C1-C2-C3-N4 0°; C6-C7-C8-C9 -62°     0.037

## C=Cc1nccc(N(C)C)n1

conformer  shape                                energy above the lowest (eV)
1          C1-C2-C3-N4 -178°; C6-C7-N8-C9 169°  0.000
2          C1-C2-C3-N4 0°; C6-C7-N8-C9 169°     0.001

## C=Cc1nccc(O)n1

conformer  shape                                energy above the lowest (eV)
1          C1-C2-C3-N4 180°; C6-C7-O8-H15 180°  0.000
2          C1-C2-C3-N4 0°; C6-C7-O8-H15 180°    0.003
3          C1-C2-C3-N4 180°; C6-C7-O8-H15 0°    0.201
4          C1-C2-C3-N4 0°; C6-C7-O8-H15 0°      0.211

## C=Cc1nccc(S(C)(=O)=O)n1

conformer  shape                                 energy above the lowest (eV)
1          C1-C2-C3-N4 -1°; C6-C7-S8-C9 139°     0.000
2          C1-C2-C3-N4 -178°; C6-C7-S8-C9 -138°  0.003